**Conformers of CC(C)c1cc2ccc(C(F)(F)F)cc2o1 (computed, isolated molecules, atoms numbered as in the SMILES, hydrogens last, from a machine-learned potential, ±0.4 kJ/mol)**

| conformer | shape | energy above the lowest (kJ/mol) |
| --- | --- | --- |
| 1 | C1-C2-C4-C5 -118°; C8-C9-C10-F11 -153° | 0.00 |
| 2 | C1-C2-C4-C5 -63°; C8-C9-C10-F11 -86° | 5.70 |